Reaction enthalpies from bond strengths (computed, gas phase, 298.15 K, bond dissociation enthalpies in kcal/mol, machine-learned potential, ±0.6 kcal/mol)

CC(=O)C(N)C(=O)OCCl + methane (C) -> methylamine (CN) + CC(=O)CC(=O)OCCl: ΔH 7.1 kcal/mol
  broken: N-C in CC(=O)C(N)C(=O)OCCl 79.2, C-H in methane (C) 104.7
  formed: N-C in methylamine (CN) 84.2, C-H in CC(=O)CC(=O)OCCl 92.6

CC(=O)Oc1ccc2ccc(CO)nc2c1 + hydrogen bromide (Br) -> CC(=O)Br + OCc1ccc2ccc(O)cc2n1: ΔH 5.6 kcal/mol
  broken: C-O in CC(=O)Oc1ccc2ccc(CO)nc2c1 76.1, Br-H in hydrogen bromide (Br) 87.2
  formed: C-Br in CC(=O)Br 69.3, O-H in OCc1ccc2ccc(O)cc2n1 88.4

C=CC(CCO)OC(=O)CCC(C)=O + ammonia (N) -> C=CC(N)CCO + CC(=O)CCC(=O)O: ΔH -1.5 kcal/mol
  broken: C-O in C=CC(CCO)OC(=O)CCC(C)=O 76.9, N-H in ammonia (N) 107.2
  formed: C-N in C=CC(N)CCO 75.1, O-H in CC(=O)CCC(=O)O 110.5

CC1(C(N)=Cc2nnc[nH]2)CCNC1N(O)C(=O)O + hydrogen chloride (Cl) -> CC1(C(N)=Cc2nnc[nH]2)CC(Cl)NC1N(O)C(=O)O + hydrogen ([H][H]): ΔH 13.8 kcal/mol
  broken: C-H in CC1(C(N)=Cc2nnc[nH]2)CCNC1N(O)C(=O)O 92.9, Cl-H in hydrogen chloride (Cl) 103.0
  formed: C-Cl in CC1(C(N)=Cc2nnc[nH]2)CC(Cl)NC1N(O)C(=O)O 78.0, H-H in hydrogen ([H][H]) 104.1